**Computed deprotonation enthalpies (gas phase, 298.15 K, ±1.9 kJ/mol)**

CC(=O)CCCl:

| ion formed | atom | deprotonation enthalpy (kJ/mol) |
| --- | --- | --- |
| [CH2-]C(=O)CCCl | C | 1506.2 |

CC(=O)OC1CCN=N1:

| ion formed | atom | deprotonation enthalpy (kJ/mol) |
| --- | --- | --- |
| [CH2-]C(=O)OC1CCN=N1 | C | 1521.4 |